## Bond dissociation enthalpy by substituent (calculated, isolated molecules, 298.15 K, ±0.5 kcal/mol)

substituent,molecule,product,bond dissociation enthalpy (kcal/mol)
H,CC(=S)OCO,CC(=S)O[CH]O + [H],98.4
methoxymethyl,COCCC(=S)OCO,COCCC(=S)O[CH]O + [H],98.6
propargyl,C#CCCC(=S)OCO,C#CCCC(=S)O[CH]O + [H],98.6
ethynyl,C#CCC(=S)OCO,C#CCC(=S)O[CH]O + [H],98.6
cyano,N#CCC(=S)OCO,N#CCC(=S)O[CH]O + [H],98.9
acetyl,CC(=O)CC(=S)OCO,CC(=O)CC(=S)O[CH]O + [H],99.0

substituent,molecule,product,bond dissociation enthalpy (kcal/mol)
trimethylsilyl,CC[Si](C)(C)C,[CH2]C[Si](C)(C)C + [H],98.3
silyl,CC[SiH3],[CH2]C[SiH3] + [H],98.8
dimethylphosphino,CCP(C)C,[CH2]CP(C)C + [H],99.7
mercapto,CCS,[CH2]CS + [H],100.6
tert-butyl,CCC(C)(C)C,[CH2]CC(C)(C)C + [H],100.7
methylsulfonyl,CCS(C)(=O)=O,[CH2]CS(C)(=O)=O + [H],101.0
dimethylamino,CCN(C)C,[CH2]CN(C)C + [H],101.1
isopropyl,CCC(C)C,[CH2]CC(C)C + [H],101.2
ethyl,CCCC (butane),[CH2]CCC + [H],101.3
methyl,CCC (propane),[CH2]CC + [H],101.4
aminomethyl,CCCN,[CH2]CCN + [H],101.4
cyclobutyl,CCC1CCC1 (ethylcyclobutane),[CH2]CC1CCC1 + [H],101.4
2-oxopropyl,CCCC(C)=O,[CH2]CCC(C)=O + [H],101.4
benzyl,CCCc1ccccc1,[CH2]CCc1ccccc1 + [H],101.5
allyl,C=CCCC,[CH2]CCC=C + [H],101.5
chloro,CCCl (chloroethane),[CH2]CCl + [H],101.5
isopropenyl,C=C(C)CC,[CH2]CC(=C)C + [H],101.6
carbamoyl,CCC(N)=O,[CH2]CC(N)=O + [H],101.6
methoxymethyl,CCCOC,[CH2]CCOC + [H],101.6
2-thienyl,CCc1cccs1 (2-ethylthiophene),[CH2]Cc1cccs1 + [H],101.7
acetyl,CCC(C)=O (2-butanone),[CH2]CC(C)=O + [H],101.7
formyl,CCC=O (propanal),[CH2]CC=O + [H],101.7
amino,CCN (ethylamine),[CH2]CN + [H],101.7
fluoromethyl,CCCF,[CH2]CCF + [H],101.7
phenyl,CCc1ccccc1 (ethylbenzene),[CH2]Cc1ccccc1 + [H],101.8
oxiranyl,CCC1CO1 (ethyloxirane),[CH2]CC1CO1 + [H],101.8
4-chlorophenyl,CCc1ccc(Cl)cc1,[CH2]Cc1ccc(Cl)cc1 + [H],101.8
chloromethyl,CCCCl,[CH2]CCCl + [H],101.9
4-cyanophenyl,CCc1ccc(C#N)cc1,[CH2]Cc1ccc(C#N)cc1 + [H],101.9
4-(trifluoromethyl)phenyl,CCc1ccc(C(F)(F)F)cc1,[CH2]Cc1ccc(C(F)(F)F)cc1 + [H],101.9
hydroxy,CCO (ethanol),[CH2]CO + [H],101.9
difluoromethyl,CCC(F)F,[CH2]CC(F)F + [H],101.9
4-pyridyl,CCc1ccncc1,[CH2]Cc1ccncc1 + [H],101.9
acetamido,CCNC(C)=O,[CH2]CNC(C)=O + [H],102.1
propynyl,CC#CCC,[CH2]CC#CC + [H],102.2
methoxy,CCOC,[CH2]COC + [H],102.5
phenoxy,CCOc1ccccc1,[CH2]COc1ccccc1 + [H],102.8
trifluoromethyl,CCC(F)(F)F,[CH2]CC(F)(F)F + [H],102.9
fluoro,CCF,[CH2]CF + [H],102.9
trifluoromethoxy,CCOC(F)(F)F,[CH2]COC(F)(F)F + [H],103.3

substituent,molecule,product,bond dissociation enthalpy (kcal/mol)
tert-butyl,CC(Br)CC(C)(C)C,[CH2]C(Br)CC(C)(C)C + [H],98.3
mercapto,CC(Br)CS,[CH2]C(Br)CS + [H],99.6
aminomethyl,CC(Br)CCN,[CH2]C(Br)CCN + [H],99.6
trifluoromethyl,CC(Br)CC(F)(F)F,[CH2]C(Br)CC(F)(F)F + [H],99.6
H,CC(C)Br,[CH2]C(C)Br + [H],99.7
cyclopropyl,CC(Br)CC1CC1,[CH2]C(Br)CC1CC1 + [H],99.7
hydroxy,CC(Br)CO,[CH2]C(Br)CO + [H],99.7
isopropyl,CC(C)CC(C)Br,[CH2]C(Br)CC(C)C + [H],99.8
methyl,CCC(C)Br,[CH2]C(Br)CC + [H],99.8
amino,CC(Br)CN,[CH2]C(Br)CN + [H],99.8
hydroxymethyl,CC(Br)CCO,[CH2]C(Br)CCO + [H],99.8
benzyl,CC(Br)CCc1ccccc1,[CH2]C(Br)CCc1ccccc1 + [H],99.8
ethyl,CCCC(C)Br,[CH2]C(Br)CCC + [H],99.8
vinyl,C=CCC(C)Br,[CH2]C(Br)CC=C + [H],99.9
carbamoyl,CC(Br)CC(N)=O,[CH2]C(Br)CC(N)=O + [H],99.9
acetoxy,CC(=O)OCC(C)Br,[CH2]C(Br)COC(C)=O + [H],100.0
dimethylamino,CC(Br)CN(C)C,[CH2]C(Br)CN(C)C + [H],100.0
methylthio,CSCC(C)Br,[CH2]C(Br)CSC + [H],100.0
acetyl,CC(=O)CC(C)Br,[CH2]C(Br)CC(C)=O + [H],100.0
phenyl,CC(Br)Cc1ccccc1,[CH2]C(Br)Cc1ccccc1 + [H],100.1
acetamido,CC(=O)NCC(C)Br,[CH2]C(Br)CNC(C)=O + [H],100.2
bromo,CC(Br)CBr,[CH2]C(Br)CBr + [H],100.2
methylsulfonyl,CC(Br)CS(C)(=O)=O,[CH2]C(Br)CS(C)(=O)=O + [H],100.2
carboxy,CC(Br)CC(=O)O,[CH2]C(Br)CC(=O)O + [H],100.3
chloro,CC(Br)CCl,[CH2]C(Br)CCl + [H],100.3
ethynyl,C#CCC(C)Br,C#CCC([CH2])Br + [H],100.3
methoxycarbonyl,COC(=O)CC(C)Br,[CH2]C(Br)CC(=O)OC + [H],100.4
fluoro,CC(Br)CF,[CH2]C(Br)CF + [H],100.4
methoxy,COCC(C)Br,[CH2]C(Br)COC + [H],100.4
nitro,CC(Br)C[N+](=O)[O-],[CH2]C(Br)C[N+](=O)[O-] + [H],100.4
cyano,CC(Br)CC#N,[CH2]C(Br)CC#N + [H],100.6
formyl,CC(Br)CC=O,[CH2]C(Br)CC=O + [H],101.4